# Geometry of C[C@H]1CCCN[C@]1(/N=N/[C@H]1CCC[C@@H]1C(F)F)[Si](C)(C)CC#N, C16H28F2N4Si, computed (gas phase, Å, at the energy minimum)

51
C[C@H]1CCCN[C@]1(/N=N/[C@H]1CCC[C@@H]1C(F)F)[Si](C)(C)CC#N
C -1.406 0.323 1.736
H -2.189 2.107 0.807
H -0.960 -0.449 -3.965
H 2.792 -3.268 0.928
N 0.652 -2.157 2.929
H -0.454 -2.662 -3.213
Si 2.384 -1.155 -0.277
C 0.406 -0.886 -2.365
H -0.556 2.127 -1.257
H 3.126 -2.451 -2.265
C -2.903 1.913 2.831
H -1.587 2.187 4.569
N -0.360 0.533 0.729
H -1.175 -0.094 3.837
C 0.863 -0.261 -1.029
H 3.670 0.834 0.434
C -3.723 0.670 0.776
C -0.081 -2.324 -2.246
H -3.537 1.220 3.392
H -4.142 -0.174 1.327
H -0.978 2.845 3.051
H 2.470 0.384 1.656
C -2.559 1.317 1.466
C -0.876 0.684 3.137
H -1.547 0.020 -2.375
F -4.721 1.576 0.581
C -0.660 -0.005 -3.014
H -0.894 2.048 -3.661
N -0.222 -0.434 -0.036
H 3.811 -0.824 -2.244
H -3.433 2.860 2.748
F -3.357 0.220 -0.457
C -0.129 1.405 -3.225
H 1.284 -0.865 -3.018
C 0.321 1.982 -1.898
N 1.315 1.103 -1.266
H 0.212 0.715 3.147
H 0.718 -3.007 -1.954
C 1.190 -2.422 1.938
H 0.718 1.378 -3.915
H 4.478 -2.076 -1.193
H 1.248 -3.364 0.088
C 3.555 -1.682 -1.623
C -1.534 2.017 3.495
H 0.793 2.954 -2.038
H 3.965 -0.535 1.508
H -1.742 -0.715 1.681
C 3.197 -0.006 0.942
H -0.886 -2.406 -1.519
C 1.879 -2.715 0.694
H 1.564 1.513 -0.374

Rotational constants (GHz): 0.328, 0.193, 0.152